Torsional energies of COC[C@@H]1CCC(=O)N1, calculated (isolated molecules, the rest relaxed at each angle, atoms numbered as in the SMILES, hydrogens last, ±0.4 kJ/mol)

O2-C3-C4-C5 angle (degrees): torsional energy (kJ/mol)
- 0: 25.3
- 30: 14.9
- 60: 9.4
- 90: 19.6
- 120: 25.5
- 150: 9.5
- 180: 0.0
- 210: 9.5
- 240: 19.0
- 270: 11.3
- 300: 6.3
- 330: 17.5